# Conformers, computed (isolated molecules, atoms numbered as in the SMILES, hydrogens last, from a machine-learned potential, ±0.1 kcal/mol)

## O=C(O)CC(O)(O)CF

{"conformer": "1", "shape": "O1-C2-O3-H10 -1°; O1-C2-C4-C5 -35°; C2-C4-C5-O6 -67°; C4-C5-O6-H13 156°; C4-C5-O7-H14 -42°; hydrogen bond O7-H···O1 1.90 Å", "energy_above_the_lowest_kcal_per_mol": 0.00}
{"conformer": "2", "shape": "O1-C2-O3-H10 0°; O1-C2-C4-C5 -36°; C2-C4-C5-O6 57°; C4-C5-O6-H13 -46°; C4-C5-O7-H14 168°; hydrogen bond O6-H···O1 1.92 Å", "energy_above_the_lowest_kcal_per_mol": 0.27}
{"conformer": "3", "shape": "O1-C2-O3-H10 1°; O1-C2-C4-C5 -46°; C2-C4-C5-O6 172°; C4-C5-O6-H13 -97°; C4-C5-O7-H14 -34°; hydrogen bond O7-H···O1 1.88 Å", "energy_above_the_lowest_kcal_per_mol": 1.74}
{"conformer": "4", "shape": "O1-C2-O3-H10 3°; O1-C2-C4-C5 -130°; C2-C4-C5-O6 51°; C4-C5-O6-H13 175°; C4-C5-O7-H14 56°", "energy_above_the_lowest_kcal_per_mol": 2.48}

## C/N=C(\COC(F)(F)F)c1ccc(C#N)cc1

{"conformer": "1", "shape": "N2-C3-C4-O5 91°; C3-C4-O5-C6 170°; C4-O5-C6-F7 57°; N2-C3-C10-C11 -161°", "energy_above_the_lowest_kcal_per_mol": 0.00}
{"conformer": "2", "shape": "N2-C3-C4-O5 -99°; C3-C4-O5-C6 -173°; C4-O5-C6-F7 -178°; N2-C3-C10-C11 -10°", "energy_above_the_lowest_kcal_per_mol": 0.05}
{"conformer": "3", "shape": "N2-C3-C4-O5 127°; C3-C4-O5-C6 -80°; C4-O5-C6-F7 -59°; N2-C3-C10-C11 168°", "energy_above_the_lowest_kcal_per_mol": 0.44}
{"conformer": "4", "shape": "N2-C3-C4-O5 58°; C3-C4-O5-C6 80°; C4-O5-C6-F7 59°; N2-C3-C10-C11 -153°", "energy_above_the_lowest_kcal_per_mol": 0.50}
{"conformer": "5", "shape": "N2-C3-C4-O5 62°; C3-C4-O5-C6 -175°; C4-O5-C6-F7 61°; N2-C3-C10-C11 155°", "energy_above_the_lowest_kcal_per_mol": 1.00}

## CN(C)[C@@]12CCCO[C@@H]1CCC[C@@H](Cl)C2

{"conformer": "1", "shape": "C1-N2-C4-C5 -165°", "energy_above_the_lowest_kcal_per_mol": 0.00}
{"conformer": "2", "shape": "C1-N2-C4-C5 74°", "energy_above_the_lowest_kcal_per_mol": 1.34}
{"conformer": "3", "shape": "C1-N2-C4-C5 -159°; N2 on C4 axial; C15 on C4 equatorial; C10 on C9 axial", "energy_above_the_lowest_kcal_per_mol": 2.12}
{"conformer": "4", "shape": "C1-N2-C4-C5 -44°", "energy_above_the_lowest_kcal_per_mol": 2.58}
{"conformer": "5", "shape": "C1-N2-C4-C5 41°; N2 on C4 axial; C15 on C4 equatorial; C10 on C9 axial", "energy_above_the_lowest_kcal_per_mol": 3.86}